**Enthalpies of isomers, computed (gas phase, 298.15 K)**

**C9H20OSi (±0.5 kcal/mol)**

isomer,ΔH relative to the lowest isomer listed (kcal/mol)
C=CC[C@@H](CO)C[Si](C)(C)C,33.1
CC[C@@H](CC=O)C[Si](C)(C)C,20.1
CC(C)(C)/C=C/O[Si](C)(C)C,0.0
CC(C)C/C(O)=C\[Si](C)(C)C,19.7

**C14H13ClF3NO4 (±0.3 kcal/mol)**

isomer,ΔH relative to the lowest isomer listed (kcal/mol)
O=C(O)c1cccc(OC(=O)[C@@H]2C[C@H](Cl)CCN2)c1C(F)(F)F,0.0
O=C(O)c1cccc(OC(=O)[C@@H]2C[C@@H](Cl)CCN2)c1C(F)(F)F,0.6

**C9H14O4S (±0.2 kcal/mol)**

isomer,ΔH relative to the lowest isomer listed (kcal/mol)
CS(=O)(=O)[C@@H](O)/C=C/C(=O)C1CCC1,0.6
CS(=O)(=O)[C@@H](O)/C=C\C(=O)C1CCC1,0.0